Proton affinities (computed, gas phase, 298.15 K, from a machine-learned potential, ±2 kJ/mol)

COC(=O)CC#CCC(C)=O:

ion formed: atom, proton affinity (kJ/mol)
COC(=[OH+])CC#CCC(C)=O: O, 905
COC(=O)CC#CCC(C)=[OH+]: O, 902

CN(C)c1cccc(CCO)c1:

C[NH+](C)c1cccc(CCO)c1: N, 956
CN(C)c1cccc(CC[OH2+])c1: O, 843